Calculated geometry (gas phase, Å, at the energy minimum)

20
C6H9ClO3S
C -1.828 0.735 -1.977
C -0.232 0.046 0.704
Cl 4.076 -1.374 0.829
C -2.396 -0.743 0.219
H 3.925 0.516 2.200
S -2.998 -0.532 -1.485
C 3.577 0.291 1.194
H -1.917 1.596 -1.319
O -0.663 1.139 0.973
H 1.422 -1.390 0.500
O -2.655 -1.751 -2.246
O -1.005 -0.993 0.306
H -2.676 0.144 0.786
H 4.107 0.942 0.501
H -0.826 0.312 -1.945
C 1.183 -0.368 0.751
H -2.905 -1.630 0.586
H 1.787 1.534 1.330
C 2.110 0.525 1.095
H -2.085 1.000 -3.000

Structure: C[S@@](=O)COC(=O)/C=C/CCl

24
C11H11NO
C -0.268 2.213 1.094
C 0.367 3.347 0.939
C -1.270 -1.340 0.819
H -1.893 1.092 1.678
H 1.421 0.500 -0.084
C -0.458 -0.216 0.675
H -1.508 -3.438 0.459
C 0.197 4.233 -0.252
H 1.583 -4.495 -0.126
C 1.181 -1.600 -0.436
H -2.231 -1.242 1.308
C -0.860 -2.579 0.340
N -0.678 3.801 -1.194
C -0.927 1.081 1.184
O 0.817 5.275 -0.348
H 1.068 3.714 1.676
C 0.778 -0.363 0.038
H -0.795 4.354 -2.022
C 0.830 -4.070 -0.792
H 2.140 -1.695 -0.928
H 1.278 -3.987 -1.781
C 0.370 -2.731 -0.292
H -1.146 2.920 -1.105
H 0.001 -4.773 -0.850

Structure: Cc1ccc(C=C=CC(N)=O)cc1